Bonds broken and formed, calculated (isolated molecules, 298.15 K, bond dissociation enthalpies in kcal/mol, machine-learned potential, ±0.5 kcal/mol)

C=C[SiH2]C + hydrogen fluoride (F) → fluoromethane (CF) + C=C[SiH3]
Broken: C-Si in C=C[SiH2]C 88.2, F-H in hydrogen fluoride (F) 136.3
Formed: C-F in fluoromethane (CF) 110.3, Si-H in C=C[SiH3] 90.3
ΔH = 224.5 - 200.6 = 23.9 kcal/mol

CC#C[SiH2]Cc1ccc(C#N)cc1 + hydrogen chloride (Cl) → N#Cc1ccc(Cl)cc1 + CC#C[SiH2]C
Broken: C-C in CC#C[SiH2]Cc1ccc(C#N)cc1 103.4, Cl-H in hydrogen chloride (Cl) 103.0
Formed: C-Cl in N#Cc1ccc(Cl)cc1 96.6, C-H in CC#C[SiH2]C 101.8
ΔH = 206.4 - 198.4 = 8.0 kcal/mol

CC(=O)CC[SiH2]CF + chloromethane (CCl) → methane (C) + CC(=O)C(Cl)C[SiH2]CF
Broken: H-C in CC(=O)CC[SiH2]CF 89.7, C-Cl in chloromethane (CCl) 83.6
Formed: H-C in methane (C) 104.7, C-Cl in CC(=O)C(Cl)C[SiH2]CF 73.0
ΔH = 173.3 - 177.7 = -4.4 kcal/mol

CC(=O)CC[SiH2]c1ccc(Cl)cc1 + water (O) → acetic acid (CC(=O)O) + CC[SiH2]c1ccc(Cl)cc1
Broken: C-C in CC(=O)CC[SiH2]c1ccc(Cl)cc1 82.9, O-H in water (O) 118.6
Formed: C-O in acetic acid (CC(=O)O) 109.3, C-H in CC[SiH2]c1ccc(Cl)cc1 98.8
ΔH = 201.5 - 208.1 = -6.6 kcal/mol

CC(=O)C[SiH2]F + hydrogen sulfide (S) → CC(=O)S + C[SiH2]F
Broken: C-C in CC(=O)C[SiH2]F 82.7, S-H in hydrogen sulfide (S) 90.9
Formed: C-S in CC(=O)S 74.1, C-H in C[SiH2]F 102.0
ΔH = 173.6 - 176.1 = -2.5 kcal/mol